# Tautomers, calculated (isolated molecules, 298.15 K, ±1.2 to 3 kJ/mol)

| tautomer A | tautomer B | ΔH (A to B) (kJ/mol) | ΔG (A to B) (kJ/mol) |
| --- | --- | --- | --- |
| N#Cc1ccc(CC=C=O)cc1 | N#Cc1ccc(CC#CO)cc1 | 127.8 | 122.6 |
| NC(=O)CC(=C=O)C1CC1 | NC(O)=CC(=C=O)C1CC1 | 86.2 | 88.9 |
| NC(=O)CC(=C=O)C1CC1 | N=C(O)CC(=C=O)C1CC1 | 49.8 | 51.6 |
| NC(=O)CC(=C=O)c1ccc(N)cc1 | N=C(O)CC(=C=O)c1ccc(N)cc1 | 49.8 | 50.9 |
| NC(=O)CC(=C=O)c1ccc(N)cc1 | NC(O)=CC(=C=O)c1ccc(N)cc1 | 81.9 | 81.8 |
| NCCC=C=O | NCCC#CO | 124.5 | 119.4 |
| O=C=C(CC(=O)O)B(O)O | O=C=C(C=C(O)O)B(O)O | 86.6 | 84.7 |
| O=C=C(CC(=O)O)CC(F)F | O=C=C(C=C(O)O)CC(F)F | 89.2 | 88.7 |